# Conformers, calculated (isolated molecules, atoms numbered as in the SMILES, hydrogens last, machine-learned potential, ±0.1 kcal/mol)

## CC(=O)C[C@H](N)OC(F)(F)F

{"conformer": "1", "shape": "C1-C2-C4-C5 154°; C2-C4-C5-N6 63°; C4-C5-N6-H18 -58°; C4-C5-O7-C8 -143°; C5-O7-C8-F9 -174°; hydrogen bond N6-H···O3 2.14 Å", "relative_energy_kcal_per_mol": 0.00}
{"conformer": "2", "shape": "C1-C2-C4-C5 153°; C2-C4-C5-N6 65°; C4-C5-N6-H18 -58°; C4-C5-O7-C8 -62°; C5-O7-C8-F9 -41°; hydrogen bond N6-H···O3 2.15 Å", "relative_energy_kcal_per_mol": 0.99}
{"conformer": "3", "shape": "C1-C2-C4-C5 126°; C2-C4-C5-N6 -69°; C4-C5-N6-H18 -64°; C4-C5-O7-C8 -147°; C5-O7-C8-F9 -175°", "relative_energy_kcal_per_mol": 1.08}
{"conformer": "4", "shape": "C1-C2-C4-C5 -54°; C2-C4-C5-N6 -54°; C4-C5-N6-H18 -54°; C4-C5-O7-C8 -147°; C5-O7-C8-F9 -54°", "relative_energy_kcal_per_mol": 1.15}
{"conformer": "5", "shape": "C1-C2-C4-C5 -157°; C2-C4-C5-N6 -168°; C4-C5-N6-H18 176°; C4-C5-O7-C8 46°; C5-O7-C8-F9 164°", "relative_energy_kcal_per_mol": 2.70}

## CC(=O)C[C@H](N)c1cccs1

{"conformer": "1", "shape": "C1-C2-C4-C5 174°; C2-C4-C5-N6 -65°; C4-C5-N6-H18 -175°; C4-C5-C7-C8 -98°", "relative_energy_kcal_per_mol": 0.00}
{"conformer": "2", "shape": "C1-C2-C4-C5 -111°; C2-C4-C5-N6 180°; C4-C5-N6-H18 179°; C4-C5-C7-C8 -96°", "relative_energy_kcal_per_mol": 1.01}
{"conformer": "3", "shape": "C1-C2-C4-C5 161°; C2-C4-C5-N6 64°; C4-C5-N6-H18 -63°; C4-C5-C7-C8 90°; hydrogen bond N6-H···O3 2.18 Å", "relative_energy_kcal_per_mol": 1.92}
{"conformer": "4", "shape": "C1-C2-C4-C5 -153°; C2-C4-C5-N6 -168°; C4-C5-N6-H18 -178°; C4-C5-C7-C8 -108°", "relative_energy_kcal_per_mol": 2.05}
{"conformer": "5", "shape": "C1-C2-C4-C5 -108°; C2-C4-C5-N6 -178°; C4-C5-N6-H18 -180°; C4-C5-C7-C8 78°", "relative_energy_kcal_per_mol": 2.22}

## CC(=O)CC[C@H](N)[S@@](C)=O

{"conformer": "1", "shape": "C1-C2-C4-C5 -157°; C2-C4-C5-C6 81°; C4-C5-C6-N7 -53°; C5-C6-N7-H19 -50°; C5-C6-S8-C9 61°", "relative_energy_kcal_per_mol": 0.00}
{"conformer": "2", "shape": "C1-C2-C4-C5 176°; C2-C4-C5-C6 -71°; C4-C5-C6-N7 -63°; C5-C6-N7-H19 -68°; C5-C6-S8-C9 -57°", "relative_energy_kcal_per_mol": 1.00}
{"conformer": "3", "shape": "C1-C2-C4-C5 172°; C2-C4-C5-C6 -72°; C4-C5-C6-N7 -68°; C5-C6-N7-H19 -56°; C5-C6-S8-C9 58°", "relative_energy_kcal_per_mol": 1.14}
{"conformer": "4", "shape": "C1-C2-C4-C5 -179°; C2-C4-C5-C6 176°; C4-C5-C6-N7 -69°; C5-C6-N7-H19 -54°; C5-C6-S8-C9 58°", "relative_energy_kcal_per_mol": 1.20}

## CC(=O)CC[C@H](N)c1ccc(C(F)(F)F)cc1

{"conformer": "1", "shape": "C1-C2-C4-C5 151°; C2-C4-C5-C6 -80°; C4-C5-C6-N7 52°; C5-C6-N7-H26 53°; C5-C6-C8-C9 -78°", "relative_energy_kcal_per_mol": 0.00}
{"conformer": "2", "shape": "C1-C2-C4-C5 -168°; C2-C4-C5-C6 63°; C4-C5-C6-N7 173°; C5-C6-N7-H26 175°; C5-C6-C8-C9 75°", "relative_energy_kcal_per_mol": 0.38}
{"conformer": "3", "shape": "C1-C2-C4-C5 -152°; C2-C4-C5-C6 80°; C4-C5-C6-N7 -47°; C5-C6-N7-H26 -177°; C5-C6-C8-C9 -116°", "relative_energy_kcal_per_mol": 0.51}
{"conformer": "4", "shape": "C1-C2-C4-C5 173°; C2-C4-C5-C6 -73°; C4-C5-C6-N7 -67°; C5-C6-N7-H26 179°; C5-C6-C8-C9 -75°", "relative_energy_kcal_per_mol": 1.03}
{"conformer": "5", "shape": "C1-C2-C4-C5 -85°; C2-C4-C5-C6 -53°; C4-C5-C6-N7 -54°; C5-C6-N7-H26 -172°; C5-C6-C8-C9 -98°", "relative_energy_kcal_per_mol": 1.25}

## CC(=O)CC[C@H](N)c1ccco1

{"conformer": "1", "shape": "C1-C2-C4-C5 -164°; C2-C4-C5-C6 60°; C4-C5-C6-N7 171°; C5-C6-N7-H21 -69°; C5-C6-C8-C9 -116°", "relative_energy_kcal_per_mol": 0.00}
{"conformer": "2", "shape": "C1-C2-C4-C5 -158°; C2-C4-C5-C6 85°; C4-C5-C6-N7 65°; C5-C6-N7-H21 178°; C5-C6-C8-C9 100°", "relative_energy_kcal_per_mol": 0.54}
{"conformer": "3", "shape": "C1-C2-C4-C5 -171°; C2-C4-C5-C6 68°; C4-C5-C6-N7 179°; C5-C6-N7-H21 62°; C5-C6-C8-C9 -125°", "relative_energy_kcal_per_mol": 1.01}
{"conformer": "4", "shape": "C1-C2-C4-C5 -175°; C2-C4-C5-C6 -180°; C4-C5-C6-N7 -61°; C5-C6-N7-H21 -66°; C5-C6-C8-C9 -117°", "relative_energy_kcal_per_mol": 1.04}
{"conformer": "5", "shape": "C1-C2-C4-C5 87°; C2-C4-C5-C6 66°; C4-C5-C6-N7 -174°; C5-C6-N7-H21 -67°; C5-C6-C8-C9 -114°", "relative_energy_kcal_per_mol": 1.36}

## CC(=O)N[C@H](N)CC(F)(F)F

{"conformer": "1", "shape": "C1-C2-N4-C5 171°; C2-N4-C5-N6 62°; N4-C5-N6-H17 -56°; N4-C5-C7-C8 -57°; C5-C7-C8-F9 74°; hydrogen bond N6-H···O3 2.29 Å", "relative_energy_kcal_per_mol": 0.00}
{"conformer": "2", "shape": "C1-C2-N4-C5 -178°; C2-N4-C5-N6 -164°; N4-C5-N6-H17 75°; N4-C5-C7-C8 -170°; C5-C7-C8-F9 54°", "relative_energy_kcal_per_mol": 0.69}
{"conformer": "3", "shape": "C1-C2-N4-C5 -173°; C2-N4-C5-N6 -162°; N4-C5-N6-H17 57°; N4-C5-C7-C8 58°; C5-C7-C8-F9 173°", "relative_energy_kcal_per_mol": 1.68}
{"conformer": "4", "shape": "C1-C2-N4-C5 -175°; C2-N4-C5-N6 -164°; N4-C5-N6-H17 79°; N4-C5-C7-C8 72°; C5-C7-C8-F9 -169°", "relative_energy_kcal_per_mol": 2.09}
{"conformer": "5", "shape": "C1-C2-N4-C5 -170°; C2-N4-C5-N6 60°; N4-C5-N6-H17 174°; N4-C5-C7-C8 -162°; C5-C7-C8-F9 -63°", "relative_energy_kcal_per_mol": 2.11}